Conformers, calculated (gas phase, atoms numbered as in the SMILES, hydrogens last, ±0.4 kJ/mol)

O[C@H](c1ccccc1)c1c[nH]nn1:

conformer	shape	relative energy (kJ/mol)
1	H14-O1-C2-C3 163°; O1-C2-C3-C4 -29°; O1-C2-C9-C10 130°	0.0
2	H14-O1-C2-C3 -47°; O1-C2-C3-C4 -49°; O1-C2-C9-C10 11°	5.8

O[C@H](c1ccccc1)c1cc2c[nH]cc2c(C(F)F)c1F:

conformer	shape	relative energy (kJ/mol)
1	H22-O1-C2-C3 -45°; O1-C2-C3-C4 120°; O1-C2-C9-C10 13°; C15-C16-C17-F18 -59°	0.0
2	H22-O1-C2-C3 61°; O1-C2-C3-C4 25°; O1-C2-C9-C10 -119°; C15-C16-C17-F18 -58°	1.6
3	H22-O1-C2-C3 180°; O1-C2-C3-C4 -37°; O1-C2-C9-C10 27°; C15-C16-C17-F18 -58°	4.6
4	H22-O1-C2-C3 -67°; O1-C2-C3-C4 -30°; O1-C2-C9-C10 108°; C15-C16-C17-F18 -54°	4.6
5	H22-O1-C2-C3 177°; O1-C2-C3-C4 158°; O1-C2-C9-C10 33°; C15-C16-C17-F18 -62°	4.9

O[C@H](c1ccccc1)c1ccc[nH]1:

conformer	shape	relative energy (kJ/mol)
1	H14-O1-C2-C3 169°; O1-C2-C3-C4 -3°; O1-C2-C9-C10 -104°	0.0
2	H14-O1-C2-C3 164°; O1-C2-C3-C4 165°; O1-C2-C9-C10 -100°	0.1
3	H14-O1-C2-C3 -56°; O1-C2-C3-C4 -60°; O1-C2-C9-C10 151°	2.1
4	H14-O1-C2-C3 66°; O1-C2-C3-C4 -81°; O1-C2-C9-C10 -16°	8.2
5	H14-O1-C2-C3 172°; O1-C2-C3-C4 127°; O1-C2-C9-C10 4°	11.2

O[C@H](c1ccccc1)c1ccccn1:

conformer	shape	relative energy (kJ/mol)
1	H15-O1-C2-C3 132°; O1-C2-C3-C4 -44°; O1-C2-C9-C10 174°; hydrogen bond O1-H···N14 1.93 Å	0.0
2	H15-O1-C2-C3 140°; O1-C2-C3-C4 -50°; O1-C2-C9-C10 166°; hydrogen bond O1-H···N14 1.95 Å	0.2

O[C@H](c1ccccc1)c1cccnn1:

conformer	shape	relative energy (kJ/mol)
1	H15-O1-C2-C3 132°; O1-C2-C3-C4 137°; O1-C2-C9-C10 174°; hydrogen bond O1-H···N14 1.94 Å	0.0
2	H15-O1-C2-C3 -54°; O1-C2-C3-C4 151°; O1-C2-C9-C10 22°	7.1

O[C@H](c1ccccc1)c1ccnnc1CCCc1ccccc1:

conformer	shape	relative energy (kJ/mol)
1	H24-O1-C2-C3 168°; O1-C2-C3-C4 -171°; O1-C2-C9-C10 -121°; N13-C14-C15-C16 32°; C14-C15-C16-C17 51°	0.0
2	H24-O1-C2-C3 -42°; O1-C2-C3-C4 98°; O1-C2-C9-C10 8°; N13-C14-C15-C16 -54°; C14-C15-C16-C17 -80°	0.9
3	H24-O1-C2-C3 -45°; O1-C2-C3-C4 -62°; O1-C2-C9-C10 20°; N13-C14-C15-C16 10°; C14-C15-C16-C17 -179°	1.1
4	H24-O1-C2-C3 -173°; O1-C2-C3-C4 -68°; O1-C2-C9-C10 21°; N13-C14-C15-C16 10°; C14-C15-C16-C17 68°	4.2
5	H24-O1-C2-C3 -42°; O1-C2-C3-C4 -76°; O1-C2-C9-C10 13°; N13-C14-C15-C16 -89°; C14-C15-C16-C17 -175°	6.7